**Vibrations (computed, isolated molecules, harmonic)**

**C=C(C)c1cc(N)no1, C6H8N2O**

Vibrational wavenumbers, cm⁻¹: 62, 142, 170, 191, 278, 336, 348, 367, 478, 507, 574, 627, 654, 724, 744, 759, 804, 934, 937, 957, 1002, 1023, 1030, 1074, 1130, 1153, 1252, 1371, 1415, 1446, 1490, 1503, 1510, 1546, 1629, 1662, 1702, 3039, 3102, 3138, 3160, 3256, 3277, 3562, 3667
Zero-point energy: 85.4 kcal/mol
Entropy at 298.15 K (vibrations below 60 cm^-1 counted as 60): 379.2 J/(mol K)
Rotational constants (GHz): 4.171, 1.076, 0.861

**C=C(C)c1cc(N)on1, C6H8N2O**

Vibrational wavenumbers, cm⁻¹: 50, 141, 182, 184, 240, 319, 338, 386, 502, 502, 572, 600, 645, 697, 736, 750, 785, 916, 932, 936, 1007, 1026, 1031, 1073, 1096, 1150, 1278, 1388, 1416, 1444, 1482, 1496, 1514, 1521, 1632, 1682, 1697, 3048, 3117, 3139, 3156, 3245, 3284, 3578, 3687
Zero-point energy: 85.2 kcal/mol
Entropy at 298.15 K (vibrations below 60 cm^-1 counted as 60): 380.8 J/(mol K)
Rotational constants (GHz): 4.378, 1.053, 0.854

**C=CCc1cc(C(C)C)on1, C9H13NO**

Vibrational wavenumbers, cm⁻¹: 30, 54, 67, 104, 151, 202, 235, 271, 283, 315, 376, 405, 448, 473, 565, 636, 666, 720, 789, 816, 901, 913, 933, 939, 940, 958, 981, 1004, 1019, 1027, 1095, 1127, 1144, 1157, 1206, 1241, 1262, 1314, 1329, 1343, 1380, 1405, 1424, 1456, 1466, 1478, 1498, 1499, 1510, 1515, 1537, 1645, 1694, 3036, 3039, 3042, 3046, 3097, 3114, 3118, 3125, 3135, 3143, 3158, 3238, 3277
Zero-point energy: 128.0 kcal/mol
Entropy at 298.15 K (vibrations below 60 cm^-1 counted as 60): 444.9 J/(mol K)
Rotational constants (GHz): 2.147, 0.586, 0.505

**C=CCc1cc(C2CCC2)on1, C10H13NO**

Vibrational wavenumbers, cm⁻¹: 28, 49, 66, 100, 106, 163, 218, 283, 342, 368, 431, 436, 558, 598, 663, 704, 720, 786, 793, 816, 864, 912, 920, 938, 939, 941, 953, 958, 996, 1018, 1026, 1037, 1045, 1118, 1129, 1161, 1210, 1243, 1250, 1256, 1262, 1275, 1284, 1310, 1318, 1329, 1356, 1456, 1469, 1479, 1485, 1493, 1517, 1533, 1651, 1694, 3046, 3070, 3073, 3076, 3084, 3098, 3125, 3134, 3142, 3145, 3157, 3237, 3273
Zero-point energy: 132.5 kcal/mol
Entropy at 298.15 K (vibrations below 60 cm^-1 counted as 60): 446.3 J/(mol K)
Rotational constants (GHz): 2.816, 0.412, 0.389

**C=CCc1cc(C=O)on1, C7H7NO2**

Vibrational wavenumbers, cm⁻¹: 40, 66, 112, 146, 170, 233, 327, 387, 412, 478, 593, 638, 665, 753, 802, 847, 914, 944, 947, 959, 1007, 1012, 1021, 1034, 1122, 1153, 1241, 1269, 1315, 1330, 1412, 1458, 1466, 1480, 1501, 1638, 1695, 1756, 2990, 3051, 3103, 3145, 3162, 3241, 3285
Zero-point energy: 80.5 kcal/mol
Entropy at 298.15 K (vibrations below 60 cm^-1 counted as 60): 403.6 J/(mol K)
Rotational constants (GHz): 2.779, 0.745, 0.608

**C=CCc1cc(CC(=O)O)no1, C8H9NO3**

Vibrational wavenumbers, cm⁻¹: 23, 37, 53, 63, 104, 142, 223, 298, 342, 359, 398, 432, 516, 575, 625, 634, 658, 679, 748, 806, 822, 898, 920, 943, 946, 961, 971, 1017, 1019, 1032, 1138, 1152, 1161, 1220, 1232, 1259, 1306, 1324, 1365, 1410, 1455, 1459, 1475, 1484, 1535, 1649, 1699, 1825, 3041, 3055, 3084, 3124, 3147, 3160, 3242, 3292, 3771
Zero-point energy: 101.9 kcal/mol
Entropy at 298.15 K (vibrations below 60 cm^-1 counted as 60): 454.4 J/(mol K)
Rotational constants (GHz): 1.772, 0.477, 0.391